One bond to hydrogen stretched or pressed: calculated positions (Å) and forces (eV/Å, ±0.009); atoms in the order of the SMILES, hydrogens last

molecule,bond,relaxed length (Å),length (Å),"force on H, away from its neighbour (eV/Å)",energy above the relaxed shape (eV)
N[C@H](F)Cc1ccco1,C8–H17,1.07,0.98,4.03,0.16
CC(C)(C)C/N=C\C(F)(F)F,C5–H21,1.09,1.01,3.68,0.15
CC(=O)C/C=N\OC(=O)C[S@](C)=O,C12–H22,1.09,1.00,3.75,0.15
c1cc(CSCc2ccncc2)ccn1,C6–H20,1.09,0.96,6.28,0.36
C=C(/C=C/CC(C)=O)CO,C7–H19,1.08,1.00,3.84,0.15
C[S@](=O)CC(=O)/C=C\O,C4–H13,1.09,1.41,-4.52,1.00
S[C@@H]1C=C[C@H]([C@H]2CO2)C=C1,C2–H12,1.10,1.20,-2.52,0.15

**N[C@H](F)Cc1ccco1**

17
positions, forces
N 1.28 -1.65 -0.82 0.02 -0.01 -0.01
C -0.11 -1.85 -0.68 0.00 -0.01 -0.03
F -0.82 -1.41 -1.81 0.00 0.00 0.00
C -0.67 -1.12 0.53 -0.01 0.00 0.02
C -0.39 0.34 0.52 -0.04 -0.04 -0.02
C 0.63 1.09 1.01 0.04 0.02 0.02
C 0.35 2.44 0.64 -0.02 -0.06 -0.01
C -0.82 2.41 -0.05 2.24 -2.72 1.72
O -1.28 1.13 -0.13 0.04 -0.05 0.03
H 1.64 -2.13 -1.63 -0.01 0.00 0.01
H 1.50 -0.67 -0.88 0.00 0.01 0.00
H -0.32 -2.92 -0.61 0.00 0.01 0.01
H -1.75 -1.29 0.56 0.00 0.00 0.00
H -0.23 -1.56 1.42 0.00 0.00 -0.01
H 1.47 0.72 1.58 0.00 0.00 0.00
H 0.93 3.32 0.86 0.01 0.01 0.01
H -1.37 3.10 -0.48 -2.27 2.83 -1.76

**CC(C)(C)C/N=C\C(F)(F)F**

23
positions, forces
C 0.31 0.64 -1.56 0.03 -0.03 -0.01
C 0.49 -0.63 -0.74 0.02 0.12 -0.07
C 1.97 -0.99 -0.66 0.00 -0.03 0.01
C -0.28 -1.78 -1.37 0.01 0.00 0.00
C 0.00 -0.38 0.70 -0.28 2.94 -1.78
N -1.41 -0.04 0.71 -0.05 0.10 -0.01
C -1.85 0.95 1.36 -0.04 -0.04 -0.02
C -1.05 1.91 2.21 0.04 0.03 -0.01
F -0.16 2.61 1.49 0.00 0.00 0.00
F -0.39 1.29 3.19 0.00 -0.01 0.00
F -1.88 2.79 2.78 -0.01 -0.01 0.00
H -0.74 0.91 -1.64 -0.02 0.00 -0.01
H 0.69 0.49 -2.57 0.00 0.01 0.01
H 0.85 1.48 -1.12 0.00 0.00 0.00
H 2.13 -1.89 -0.07 0.00 0.00 0.00
H 2.37 -1.17 -1.66 0.00 0.00 0.00
H 2.55 -0.18 -0.20 0.00 0.01 0.00
H -1.35 -1.56 -1.42 -0.01 0.00 -0.01
H 0.08 -1.96 -2.39 -0.01 0.00 0.02
H -0.15 -2.70 -0.81 0.00 -0.02 0.01
H 0.09 -1.24 1.22 0.32 -3.14 1.89
H 0.64 0.36 1.17 0.00 0.06 -0.04
H -2.92 1.17 1.33 0.01 -0.01 0.01

**CC(=O)C/C=N\OC(=O)C[S@](C)=O**

24
positions, forces
C 0.37 1.67 2.35 0.03 0.01 0.01
C 0.86 0.44 1.63 -0.03 0.00 0.01
O 1.74 0.48 0.81 0.02 0.01 -0.03
C 0.14 -0.86 1.99 0.03 -0.01 0.00
C 0.77 -2.04 1.33 -0.01 0.00 -0.01
N 0.54 -2.48 0.15 -0.01 0.02 0.01
O -0.51 -1.69 -0.43 0.01 -0.01 0.00
C -0.31 -1.44 -1.74 0.05 0.00 -0.01
O 0.64 -1.76 -2.39 -0.03 0.02 0.02
C -1.45 -0.60 -2.24 -0.01 -0.02 0.00
S -1.37 1.14 -1.67 -0.06 0.01 -0.04
C 0.35 1.44 -2.09 -2.09 2.12 -2.02
O -1.46 1.14 -0.19 0.02 0.00 0.01
H 1.00 2.52 2.10 -0.01 -0.01 0.01
H -0.66 1.86 2.03 -0.01 0.00 0.00
H 0.36 1.51 3.43 0.00 0.00 -0.01
H -0.89 -0.73 1.68 -0.01 0.00 0.00
H 0.17 -0.98 3.07 -0.01 0.00 0.01
H 1.53 -2.61 1.84 0.00 0.00 0.00
H -2.41 -0.95 -1.87 0.01 0.01 0.00
H -1.45 -0.58 -3.32 0.00 0.01 0.00
H 0.95 0.86 -1.53 2.21 -2.19 2.10
H 0.54 2.48 -1.87 -0.04 0.00 -0.04
H 0.50 1.24 -3.15 -0.04 0.04 0.00

**c1cc(CSCc2ccncc2)ccn1**

27
positions, forces
C -1.78 -2.45 0.92 -0.01 -0.02 0.03
C -1.03 -1.75 -0.02 0.03 0.00 -0.01
C -1.61 -0.67 -0.68 0.01 0.02 -0.02
C -0.83 0.12 -1.70 0.00 0.00 0.00
S -0.78 1.89 -1.37 -0.02 -0.07 -0.04
C 0.01 1.87 0.26 -0.38 -5.81 -1.52
C 1.37 1.24 0.26 -0.01 -0.11 0.00
C 1.67 0.20 1.14 0.02 0.01 -0.02
C 2.94 -0.37 1.11 -0.01 -0.02 0.01
N 3.92 0.03 0.29 0.00 0.02 -0.02
C 3.62 1.03 -0.54 0.03 -0.03 0.02
C 2.38 1.66 -0.60 -0.04 0.03 0.01
C -2.92 -0.34 -0.35 -0.02 -0.01 0.00
C -3.59 -1.11 0.60 0.02 0.01 -0.01
N -3.04 -2.15 1.24 0.00 0.00 -0.01
H -1.35 -3.29 1.44 0.00 0.01 -0.01
H -0.01 -2.04 -0.23 -0.01 0.00 0.00
H -1.30 0.04 -2.68 -0.01 -0.01 0.00
H 0.18 -0.27 -1.78 -0.01 0.01 0.00
H 0.07 2.80 0.51 0.40 6.06 1.61
H -0.64 1.37 0.97 0.00 -0.09 -0.04
H 0.92 -0.18 1.82 0.00 0.00 0.00
H 3.19 -1.18 1.79 0.01 0.00 0.00
H 4.42 1.35 -1.20 0.00 0.00 0.00
H 2.20 2.45 -1.31 0.01 0.00 -0.01
H -3.42 0.50 -0.82 0.01 -0.01 0.00
H -4.61 -0.88 0.87 0.00 -0.01 0.00

**C=C(/C=C/CC(C)=O)CO**

22
positions, forces
C -3.10 -0.82 -0.64 0.03 0.00 0.01
C -1.80 -0.93 -0.36 -0.03 -0.01 -0.02
C -0.84 0.04 -0.87 -0.05 0.03 -0.01
C 0.48 0.02 -0.64 0.07 -0.01 0.02
C 1.42 1.05 -1.17 -0.02 0.02 -0.01
C 1.93 1.99 -0.08 -0.04 -0.13 -0.04
C 2.52 1.35 1.15 -1.48 -2.56 -2.13
O 1.86 3.19 -0.21 0.02 0.05 0.02
C -1.31 -2.08 0.49 -0.02 0.00 0.02
O -0.72 -1.65 1.71 0.01 -0.01 -0.02
H -3.82 -1.54 -0.27 0.00 0.00 0.00
H -3.48 -0.01 -1.25 0.00 -0.01 0.00
H -1.25 0.84 -1.48 0.00 -0.01 0.00
H 0.90 -0.75 0.00 -0.01 0.01 -0.01
H 2.30 0.57 -1.61 0.01 0.00 0.00
H 0.95 1.67 -1.93 0.00 0.00 -0.01
H 1.73 0.83 1.70 -0.02 -0.04 -0.05
H 3.27 0.61 0.87 -0.04 -0.03 -0.03
H 2.93 2.05 1.73 1.57 2.70 2.24
H -2.13 -2.77 0.67 0.02 0.01 0.00
H -0.52 -2.62 -0.03 0.00 0.00 0.00
H -1.37 -1.10 2.17 -0.01 0.01 0.01

**C[S@](=O)CC(=O)/C=C\O**

17
positions, forces
C 1.07 1.93 0.53 0.04 -0.07 -0.07
S -0.72 2.04 0.52 -0.33 -0.11 0.04
O -1.20 1.38 1.75 0.06 0.06 -0.02
C -1.02 0.89 -0.88 -3.70 -0.50 0.16
C -0.26 -0.40 -0.77 -0.31 -0.17 0.08
O 0.69 -0.60 -1.53 -0.03 0.11 -0.03
C -0.64 -1.34 0.26 0.01 0.01 0.04
C 0.05 -2.50 0.40 0.00 0.03 0.00
O 1.07 -2.86 -0.36 0.01 0.00 -0.03
H 1.45 2.20 -0.46 0.01 0.00 0.02
H 1.37 0.92 0.79 0.01 0.01 0.01
H 1.41 2.63 1.28 -0.02 0.00 0.00
H -2.42 0.69 -0.84 4.47 0.67 -0.12
H -0.74 1.42 -1.79 -0.23 -0.01 -0.07
H -1.44 -1.10 0.94 0.01 0.00 -0.02
H -0.19 -3.22 1.16 0.00 -0.01 0.00
H 1.20 -2.12 -1.01 0.01 -0.02 0.02

**S[C@@H]1C=C[C@H]([C@H]2CO2)C=C1**

20
positions, forces
S 2.43 2.41 -0.75 -0.08 0.07 -0.04
C 0.62 2.08 -0.81 -0.78 1.94 -0.78
C 0.09 1.85 0.57 0.01 0.15 -0.04
C -0.53 0.72 0.93 -0.02 -0.05 -0.03
C -0.77 -0.43 0.01 0.00 0.02 0.03
C -0.09 -1.67 0.54 -0.02 -0.02 0.02
C -0.80 -2.61 1.41 0.01 0.02 -0.02
O -0.58 -2.92 0.03 0.00 0.00 -0.01
C -0.30 -0.15 -1.39 -0.01 0.01 0.00
C 0.31 0.97 -1.76 -0.01 0.09 -0.06
H 2.76 1.20 -0.29 -0.01 -0.02 0.01
H 0.19 3.12 -1.24 0.89 -2.18 0.91
H 0.24 2.64 1.29 0.00 -0.02 -0.02
H -0.87 0.61 1.95 0.00 0.00 0.00
H -1.84 -0.66 -0.02 0.01 0.00 -0.01
H 0.99 -1.62 0.61 0.01 0.00 0.00
H -0.24 -3.22 2.11 0.00 -0.01 0.00
H -1.83 -2.41 1.67 0.00 0.00 0.00
H -0.47 -0.93 -2.12 0.01 0.00 0.00
H 0.64 1.11 -2.78 0.00 0.00 0.02